**Computed bond lengths and angles of COCCN(C=O)CF (gas phase, atoms numbered as in the SMILES, hydrogens last)**

{"bond": "C1-O2", "length_angstrom": 1.410}
{"bond": "O2-C3", "length_angstrom": 1.411}
{"bond": "C3-C4", "length_angstrom": 1.510}
{"bond": "C4-N5", "length_angstrom": 1.454}
{"bond": "N5-C6", "length_angstrom": 1.363}
{"bond": "C6=O7", "length_angstrom": 1.211}
{"bond": "N5-C8", "length_angstrom": 1.413}
{"bond": "C8-F9", "length_angstrom": 1.392}

{"angle": "C1-O2-C3", "value_degrees": 111.6}
{"angle": "O2-C3-C4", "value_degrees": 108.3}
{"angle": "C3-C4-N5", "value_degrees": 112.0}
{"angle": "C4-N5-C6", "value_degrees": 119.3}
{"angle": "C4-N5-C8", "value_degrees": 119.8}
{"angle": "C6-N5-C8", "value_degrees": 120.7}
{"angle": "N5-C6-O7", "value_degrees": 124.4}
{"angle": "N5-C8-F9", "value_degrees": 111.0}